Proton affinities, computed (isolated molecules, 298.15 K, machine-learned potential, ±0.4 kcal/mol)

**CC#CCCCN**

ion formed: atom; proton affinity (kcal/mol)
CC#CCCC[NH3+]: N; 227.2

**CC#CCCN**

CC#CCC[NH3+]: N; 222.0

**CC#CCCS(C)=O**

CC#CCCS(C)=[OH+]: O; 218.3

**CC#CCCc1ccc(C#N)cc1**

CC#CCCc1ccc(C#[NH+])cc1: N; 198.5